## Bonds broken and formed, computed (isolated molecules, 298.15 K, bond dissociation enthalpies in kJ/mol, machine-learned potential, ±2 kJ/mol)

OC1CCC(c2cccs2)CC1 + hydrogen sulfide (S) → SC1CCC(c2cccs2)CC1 + water (O)
Broken: C-O in OC1CCC(c2cccs2)CC1 401.8, S-H in hydrogen sulfide (S) 380.5
Formed: C-S in SC1CCC(c2cccs2)CC1 314.0, O-H in water (O) 496.4
ΔH = 782.3 - 810.4 = -28.1 kJ/mol

cyclohexanol (OC1CCCCC1) + methane (C) → CC1CCCCC1O + hydrogen ([H][H])
Broken: C-H in cyclohexanol (OC1CCCCC1) 417.3, C-H in methane (C) 438.0
Formed: C-C in CC1CCCCC1O 375.6, H-H in hydrogen ([H][H]) 435.4
ΔH = 855.3 - 811.0 = 44.3 kJ/mol

OCC1CCC(Br)CC1 + hydrogen chloride (Cl) → OC(Cl)C1CCC(Br)CC1 + hydrogen ([H][H])
Broken: C-H in OCC1CCC(Br)CC1 398.2, Cl-H in hydrogen chloride (Cl) 431.1
Formed: C-Cl in OC(Cl)C1CCC(Br)CC1 353.2, H-H in hydrogen ([H][H]) 435.4
ΔH = 829.3 - 788.6 = 40.7 kJ/mol

OCC1CCC(S)CC1 + hydrogen chloride (Cl) → OCC1(Cl)CCC(S)CC1 + hydrogen ([H][H])
Broken: C-H in OCC1CCC(S)CC1 409.0, Cl-H in hydrogen chloride (Cl) 431.1
Formed: C-Cl in OCC1(Cl)CCC(S)CC1 366.4, H-H in hydrogen ([H][H]) 435.4
ΔH = 840.1 - 801.8 = 38.3 kJ/mol